**Geometry (computed, gas phase, Å, at the energy minimum)**

23
C9H12O2
C 0.25 0.30 -0.49
C -0.09 2.28 2.62
H -1.08 -0.13 -2.08
C -1.94 -0.88 -0.26
C 1.33 -0.36 -1.26
H -1.69 1.12 -0.96
H -1.50 1.52 1.26
H -2.10 -2.96 0.17
H 3.39 -0.75 -1.51
O -2.77 -0.55 0.56
C 0.52 0.96 0.66
H -0.82 2.75 3.25
H -2.01 -2.55 -1.56
H -0.55 -2.48 -0.60
C 2.76 -0.24 -0.80
H 0.95 2.36 2.91
C -1.15 0.17 -1.04
H 3.06 0.81 -0.74
C -1.63 -2.32 -0.57
H 1.55 1.03 0.98
H 2.89 -0.68 0.19
O 1.06 -1.02 -2.25
C -0.45 1.61 1.51
SMILES: C=C/C=C(\CC(C)=O)C(C)=O